# Geometry, computed (isolated molecules, Å, at the energy minimum)

32
C10H13F6NOS
H 2.59 -2.94 -0.84
C 0.87 0.89 0.89
H 2.93 -0.70 -0.03
F -1.00 -3.10 -0.04
F -0.14 2.70 3.18
F -1.34 -2.89 -2.15
C 0.84 -0.57 0.46
H -1.23 1.00 1.42
H 1.19 1.00 1.92
C -1.04 -0.16 -1.15
C 0.74 -2.14 -1.35
C -0.40 -3.13 -1.23
F -0.69 4.59 2.29
C 0.38 -0.69 -0.98
F -2.14 3.01 2.47
H -1.74 -0.74 -0.55
O -0.49 2.89 0.98
H 1.56 1.45 0.26
N 1.80 -2.49 -0.40
H 2.49 -1.65 1.40
H 0.14 -1.12 1.10
F 0.04 -4.38 -1.43
H 1.04 -0.06 -1.58
H -1.37 -0.21 -2.19
S -2.78 1.87 -0.86
C -0.86 3.28 2.21
C -0.53 1.47 0.72
H -2.56 3.14 -0.48
H 1.07 -2.21 -2.39
C 2.15 -1.33 0.42
C -1.07 1.30 -0.70
H -0.44 1.90 -1.36

Structure: FC(F)(F)O[C@@H]1C[C@@H]2CN[C@@H](C(F)(F)F)[C@H]2C[C@H]1S

32
C10H13F6NOS
C -0.93 1.53 -0.26
H -0.31 1.05 1.75
C 1.39 2.97 -2.48
F -2.57 -1.51 2.67
F -2.42 -2.97 1.10
C 0.44 1.46 -0.94
C 0.86 0.03 -1.26
C -0.99 0.65 0.99
F 1.16 3.53 -3.66
H 0.64 -2.71 -0.95
H 1.85 0.04 -1.71
H 0.16 -0.39 -1.99
H -1.68 1.17 -0.98
C 1.09 -2.28 -0.05
O 0.33 2.21 -2.16
H -1.30 3.76 -0.97
H -1.99 0.69 1.41
F 2.53 2.27 -2.57
H 2.15 -2.53 -0.06
C -1.77 -2.43 2.13
N 0.44 -2.83 1.15
H -1.27 -1.16 -0.13
H 1.50 -0.34 0.75
H 1.10 -3.16 1.83
F -1.59 -3.39 3.04
C -0.58 -0.77 0.62
F 1.62 3.94 -1.59
S -1.37 3.21 0.24
H -0.04 -1.36 2.63
C -0.45 -1.81 1.72
H 1.17 1.94 -0.29
C 0.82 -0.79 0.02

Structure: FC(F)(F)O[C@@H]1C[C@@H]2CN[C@H](C(F)(F)F)[C@H]2C[C@H]1S

35
C12H14F3N3O2S
C -0.46 -2.42 2.07
C -1.29 -1.83 4.21
C -1.02 -2.82 3.25
H 3.24 -0.02 1.29
H -1.23 1.55 1.40
O 0.35 -0.66 0.77
C -0.21 -1.04 1.93
N 2.92 0.73 0.70
N -0.48 -0.15 2.86
C -0.96 0.64 -2.18
N -1.03 -0.55 4.02
C 0.54 0.73 0.45
F -1.03 0.90 -4.94
H 1.26 1.76 -1.24
H -1.25 -3.85 3.44
H -0.22 -3.09 1.26
F -2.79 -0.34 -4.97
C -0.76 1.50 0.42
C 0.38 -0.04 -1.97
H 2.61 -0.89 -0.66
H 1.69 2.40 1.15
H -0.83 1.64 -2.57
S -1.98 0.73 -0.67
O -1.74 -0.14 -3.10
H -1.73 -2.07 5.16
C 1.69 1.31 1.27
C -2.09 0.49 -4.23
F -2.83 1.58 -4.00
H 3.31 0.56 -1.39
H 1.60 1.09 2.33
C 1.19 0.71 -0.93
H 0.21 -1.07 -1.66
C 2.60 0.20 -0.64
H -0.56 2.52 0.09
H 0.90 -0.05 -2.93

Structure: FC(F)(F)O[C@@H]1C[C@@H]2CNC[C@@]2(Oc2cccnn2)CS1

35
C12H14F3N3O2S
C 3.16 -0.36 -3.39
N -2.84 0.10 0.51
N -4.11 0.51 0.60
H -0.18 -1.49 3.03
H -1.69 -0.75 -1.38
C 2.02 0.39 -0.18
F 3.62 -1.49 -3.87
H 1.67 1.30 0.30
S 0.06 0.64 -2.15
H -0.49 -2.85 0.51
C -0.61 -0.78 -1.24
C -3.38 2.57 1.58
C -1.87 0.89 0.93
C 1.46 -1.10 1.87
H -1.67 -1.89 1.40
H -1.24 2.76 1.80
C 1.79 0.52 -1.68
H 1.49 -0.16 2.43
O 2.43 -0.62 -2.30
O -0.59 0.49 0.86
C 1.30 -0.82 0.38
F 2.46 0.25 -4.35
C -0.22 -0.75 0.22
F 4.20 0.44 -3.12
C -0.63 -1.93 1.09
C -4.38 1.69 1.12
H -0.23 -1.70 -1.69
H -5.42 1.95 1.16
H 2.39 -1.64 2.08
H -3.65 3.54 1.99
C -2.08 2.16 1.48
H 2.25 1.43 -2.06
H 3.10 0.30 -0.02
N 0.28 -1.91 2.24
H 1.61 -1.71 -0.17

Structure: FC(F)(F)O[C@@H]1C[C@H]2CNC[C@]2(Oc2cccnn2)CS1